Isomers of C14H27BrOSi (calculated, isolated molecules, 298.15 K, ±0.3 kcal/mol)

isomer	ΔH relative to the lowest isomer listed (kcal/mol)
C=C([C@]1(C)CC[C@](O)(C(C)(C)Br)C1)[Si](C)(C)C	0.0
C=C([C@]1(C)CC[C@@](O)(C(C)(C)Br)C1)[Si](C)(C)C	0.1